A relaxed molecule, calculated positions (Å). Atoms in the order of the SMILES, hydrogens last

Positions:
O1 -1.328 -0.195 -2.819
C2 -0.671 -0.767 -1.969
C3 0.708 -1.186 -2.306
C4 1.565 -1.908 -1.588
F5 1.297 -2.393 -0.372
C6 -1.230 -0.985 -0.579
C7 -0.667 0.044 0.374
C8 -0.020 -0.331 1.548
C9 0.482 0.626 2.426
C10 0.336 1.969 2.116
Cl11 0.957 3.170 3.198
C12 -0.302 2.370 0.948
C13 -0.800 1.403 0.085
H14 1.052 -0.871 -3.280
H15 2.557 -2.175 -1.921
H16 -1.003 -1.986 -0.222
H17 -2.310 -0.872 -0.661
H18 0.098 -1.379 1.785
H19 0.981 0.335 3.338
H20 -0.405 3.421 0.724
H21 -1.298 1.708 -0.827

Bonds of each atom but hydrogen, with their lengths:
O1: C2 1.217
C2: O1 1.217, C3 1.480, C6 1.514
C3: C2 1.480, C4 1.331, H14 1.080
C4: C3 1.331, F5 1.336, H15 1.080
F5: C4 1.336
C6: C2 1.514, C7 1.511, H16 1.087, H17 1.089
C7: C6 1.511, C8 1.392, C13 1.396
C8: C7 1.392, C9 1.392, H18 1.081
C9: C8 1.392, C10 1.386, H19 1.080
C10: C9 1.386, Cl11 1.732, C12 1.390
Cl11: C10 1.732
C12: C10 1.390, C13 1.388, H20 1.080
C13: C7 1.396, C12 1.388, H21 1.083

Double bonds: O1=C2, C3=C4
Aromatic bonds: C7:C8, C7:C13, C8:C9, C9:C10, C10:C12, C12:C13

SMILES: O=C(/C=C\F)Cc1ccc(Cl)cc1